Effects of one substituent, computed (gas phase, 298.15 K, ±2 kJ/mol)

Bond dissociation enthalpy

{"substituent": "H", "molecule": "CCCCC(N)=O", "product": "CCC[CH]C(N)=O + [H]", "bond_dissociation_enthalpy_kj_per_mol": 394}
{"substituent": "methylsulfonyloxy", "molecule": "CC(CCC(N)=O)OS(C)(=O)=O", "product": "CC(C[CH]C(N)=O)OS(C)(=O)=O + [H]", "bond_dissociation_enthalpy_kj_per_mol": 405}
{"substituent": "fluoro", "molecule": "CC(F)CCC(N)=O", "product": "CC(F)C[CH]C(N)=O + [H]", "bond_dissociation_enthalpy_kj_per_mol": 398}
{"substituent": "dimethoxyphosphoryl", "molecule": "COP(=O)(OC)C(C)CCC(N)=O", "product": "COP(=O)(OC)C(C)C[CH]C(N)=O + [H]", "bond_dissociation_enthalpy_kj_per_mol": 406}
{"substituent": "nitro", "molecule": "CC(CCC(N)=O)[N+](=O)[O-]", "product": "CC(C[CH]C(N)=O)[N+](=O)[O-] + [H]", "bond_dissociation_enthalpy_kj_per_mol": 400}
{"substituent": "dimethylphosphoryl", "molecule": "CC(CCC(N)=O)P(C)(C)=O", "product": "CC(C[CH]C(N)=O)P(C)(C)=O + [H]", "bond_dissociation_enthalpy_kj_per_mol": 412}
{"substituent": "hydroxymethyl", "molecule": "CC(CO)CCC(N)=O", "product": "CC(CO)C[CH]C(N)=O + [H]", "bond_dissociation_enthalpy_kj_per_mol": 387}
{"substituent": "chloro", "molecule": "CC(Cl)CCC(N)=O", "product": "CC(Cl)C[CH]C(N)=O + [H]", "bond_dissociation_enthalpy_kj_per_mol": 398}
{"substituent": "isopropyl", "molecule": "CC(C)C(C)CCC(N)=O", "product": "CC(C)C(C)C[CH]C(N)=O + [H]", "bond_dissociation_enthalpy_kj_per_mol": 392}
{"substituent": "methoxycarbonyl", "molecule": "COC(=O)C(C)CCC(N)=O", "product": "COC(=O)C(C)C[CH]C(N)=O + [H]", "bond_dissociation_enthalpy_kj_per_mol": 399}
{"substituent": "formyl", "molecule": "CC(C=O)CCC(N)=O", "product": "CC(C=O)C[CH]C(N)=O + [H]", "bond_dissociation_enthalpy_kj_per_mol": 396}
{"substituent": "cyano", "molecule": "CC(C#N)CCC(N)=O", "product": "CC(C#N)C[CH]C(N)=O + [H]", "bond_dissociation_enthalpy_kj_per_mol": 399}
{"substituent": "carbamoyl", "molecule": "CC(CCC(N)=O)C(N)=O", "product": "CC(C[CH]C(N)=O)C(N)=O + [H]", "bond_dissociation_enthalpy_kj_per_mol": 398}
{"substituent": "dimethylamino", "molecule": "CC(CCC(N)=O)N(C)C", "product": "CC(C[CH]C(N)=O)N(C)C + [H]", "bond_dissociation_enthalpy_kj_per_mol": 402}
{"substituent": "vinyl", "molecule": "C=CC(C)CCC(N)=O", "product": "C=CC(C)C[CH]C(N)=O + [H]", "bond_dissociation_enthalpy_kj_per_mol": 397}
{"substituent": "nitrosooxy", "molecule": "CC(CCC(N)=O)ON=O", "product": "CC(C[CH]C(N)=O)ON=O + [H]", "bond_dissociation_enthalpy_kj_per_mol": 398}
{"substituent": "methylperoxy", "molecule": "COOC(C)CCC(N)=O", "product": "COOC(C)C[CH]C(N)=O + [H]", "bond_dissociation_enthalpy_kj_per_mol": 397}
{"substituent": "trifluoromethyl", "molecule": "CC(CCC(N)=O)C(F)(F)F", "product": "CC(C[CH]C(N)=O)C(F)(F)F + [H]", "bond_dissociation_enthalpy_kj_per_mol": 395}
{"substituent": "hydroxy", "molecule": "CC(O)CCC(N)=O", "product": "CC(O)C[CH]C(N)=O + [H]", "bond_dissociation_enthalpy_kj_per_mol": 394}
{"substituent": "methyl", "molecule": "CC(C)CCC(N)=O", "product": "CC(C)C[CH]C(N)=O + [H]", "bond_dissociation_enthalpy_kj_per_mol": 392}

{"substituent": "mercapto", "molecule": "CC(=O)NCCCCCS", "product": "[CH2]CNC(C)=O + [CH2]CCS", "bond_dissociation_enthalpy_kj_per_mol": 379}
{"substituent": "chloro", "molecule": "CC(=O)NCCCCCCl", "product": "[CH2]CNC(C)=O + [CH2]CCCl", "bond_dissociation_enthalpy_kj_per_mol": 382}
{"substituent": "methylthio", "molecule": "CSCCCCCNC(C)=O", "product": "[CH2]CCSC + [CH2]CNC(C)=O", "bond_dissociation_enthalpy_kj_per_mol": 377}
{"substituent": "acetamido", "molecule": "CC(=O)NCCCCCNC(C)=O", "product": "[CH2]CNC(C)=O + [CH2]CCNC(C)=O", "bond_dissociation_enthalpy_kj_per_mol": 387}
{"substituent": "dimethylamino", "molecule": "CC(=O)NCCCCCN(C)C", "product": "[CH2]CNC(C)=O + [CH2]CCN(C)C", "bond_dissociation_enthalpy_kj_per_mol": 375}
{"substituent": "trifluoromethyl", "molecule": "CC(=O)NCCCCCC(F)(F)F", "product": "[CH2]CNC(C)=O + [CH2]CCC(F)(F)F", "bond_dissociation_enthalpy_kj_per_mol": 376}
{"substituent": "acetyl", "molecule": "CC(=O)CCCCCNC(C)=O", "product": "[CH2]CCC(C)=O + [CH2]CNC(C)=O", "bond_dissociation_enthalpy_kj_per_mol": 384}
{"substituent": "hydroxy", "molecule": "CC(=O)NCCCCCO", "product": "[CH2]CNC(C)=O + [CH2]CCO", "bond_dissociation_enthalpy_kj_per_mol": 385}
{"substituent": "formyl", "molecule": "CC(=O)NCCCCCC=O", "product": "[CH2]CNC(C)=O + [CH2]CCC=O", "bond_dissociation_enthalpy_kj_per_mol": 382}
{"substituent": "hydroxymethyl", "molecule": "CC(=O)NCCCCCCO", "product": "[CH2]CNC(C)=O + [CH2]CCCO", "bond_dissociation_enthalpy_kj_per_mol": 382}
{"substituent": "cyclopropyl", "molecule": "CC(=O)NCCCCCC1CC1", "product": "[CH2]CNC(C)=O + [CH2]CCC1CC1", "bond_dissociation_enthalpy_kj_per_mol": 376}
{"substituent": "isopropyl", "molecule": "CC(=O)NCCCCCC(C)C", "product": "[CH2]CNC(C)=O + [CH2]CCC(C)C", "bond_dissociation_enthalpy_kj_per_mol": 375}
{"substituent": "aminomethyl", "molecule": "CC(=O)NCCCCCCN", "product": "[CH2]CNC(C)=O + [CH2]CCCN", "bond_dissociation_enthalpy_kj_per_mol": 386}
{"substituent": "methoxy", "molecule": "COCCCCCNC(C)=O", "product": "[CH2]CCOC + [CH2]CNC(C)=O", "bond_dissociation_enthalpy_kj_per_mol": 379}
{"substituent": "amino", "molecule": "CC(=O)NCCCCCN", "product": "[CH2]CNC(C)=O + [CH2]CCN", "bond_dissociation_enthalpy_kj_per_mol": 375}
{"substituent": "phenyl", "molecule": "CC(=O)NCCCCCc1ccccc1", "product": "[CH2]CNC(C)=O + [CH2]CCc1ccccc1", "bond_dissociation_enthalpy_kj_per_mol": 379}
{"substituent": "methoxycarbonyl", "molecule": "COC(=O)CCCCCNC(C)=O", "product": "[CH2]CCC(=O)OC + [CH2]CNC(C)=O", "bond_dissociation_enthalpy_kj_per_mol": 390}
{"substituent": "ethyl", "molecule": "CCCCCCCNC(C)=O", "product": "[CH2]CCCC + [CH2]CNC(C)=O", "bond_dissociation_enthalpy_kj_per_mol": 375}
{"substituent": "ethynyl", "molecule": "C#CCCCCCNC(C)=O", "product": "C#CCC[CH2] + [CH2]CNC(C)=O", "bond_dissociation_enthalpy_kj_per_mol": 377}
{"substituent": "acetoxy", "molecule": "CC(=O)NCCCCCOC(C)=O", "product": "[CH2]CNC(C)=O + [CH2]CCOC(C)=O", "bond_dissociation_enthalpy_kj_per_mol": 383}

Deprotonation enthalpy

{"substituent": "carbamoyl", "molecule": "NCC(NC(=O)c1ccccc1)C(N)=O", "product": "NC[C-](NC(=O)c1ccccc1)C(N)=O", "deprotonation_enthalpy_kj_per_mol": 1535}
{"substituent": "carboxy", "molecule": "NCC(NC(=O)c1ccccc1)C(=O)O", "product": "NC[C-](NC(=O)c1ccccc1)C(=O)O", "deprotonation_enthalpy_kj_per_mol": 1504}
{"substituent": "acetyl", "molecule": "CC(=O)C(CN)NC(=O)c1ccccc1", "product": "CC(=O)[C-](CN)NC(=O)c1ccccc1", "deprotonation_enthalpy_kj_per_mol": 1474}
{"substituent": "formyl", "molecule": "NCC(C=O)NC(=O)c1ccccc1", "product": "NC[C-](C=O)NC(=O)c1ccccc1", "deprotonation_enthalpy_kj_per_mol": 1442}
{"substituent": "cyano", "molecule": "N#CC(CN)NC(=O)c1ccccc1", "product": "N#C[C-](CN)NC(=O)c1ccccc1", "deprotonation_enthalpy_kj_per_mol": 1500}
{"substituent": "methoxycarbonyl", "molecule": "COC(=O)C(CN)NC(=O)c1ccccc1", "product": "COC(=O)[C-](CN)NC(=O)c1ccccc1", "deprotonation_enthalpy_kj_per_mol": 1496}
{"substituent": "nitro", "molecule": "NCC(NC(=O)c1ccccc1)[N+](=O)[O-]", "product": "NC[C-](NC(=O)c1ccccc1)[N+](=O)[O-]", "deprotonation_enthalpy_kj_per_mol": 1433}
{"substituent": "methylsulfonyl", "molecule": "CS(=O)(=O)C(CN)NC(=O)c1ccccc1", "product": "CS(=O)(=O)[C-](CN)NC(=O)c1ccccc1", "deprotonation_enthalpy_kj_per_mol": 1524}